# Computed acidities (isolated molecules, 298.15 K, machine-learned potential, ±3 kJ/mol)

## O=C(Nc1ccccn1)C1CCC2CCCC2C1

{"ion_formed": "O=C([N-]c1ccccn1)C1CCC2CCCC2C1", "atom": "N", "deprotonation_enthalpy_kj_per_mol": 1460.6}
{"ion_formed": "O=C(Nc1ccccn1)[C-]1CCC2CCCC2C1", "atom": "C", "deprotonation_enthalpy_kj_per_mol": 1526.1}

## O=C(Nc1ccccn1)Nc1c[nH]nn1

{"ion_formed": "O=C(Nc1ccccn1)Nc1c[n-]nn1", "atom": "N", "deprotonation_enthalpy_kj_per_mol": 1385.9}
{"ion_formed": "O=C([N-]c1c[nH]nn1)Nc1ccccn1", "atom": "N", "deprotonation_enthalpy_kj_per_mol": 1424.9}
{"ion_formed": "O=C([N-]c1ccccn1)Nc1c[nH]nn1", "atom": "N", "deprotonation_enthalpy_kj_per_mol": 1437.5}

## O=C(Nc1ccccn1)Nc1ncsn1

{"ion_formed": "O=C([N-]c1ncsn1)Nc1ccccn1", "atom": "N", "deprotonation_enthalpy_kj_per_mol": 1427.9}
{"ion_formed": "O=C([N-]c1ccccn1)Nc1ncsn1", "atom": "N", "deprotonation_enthalpy_kj_per_mol": 1454.4}